**Computed bond dissociation enthalpy by substituent (gas phase, 298.15 K, machine-learned potential, ±3 kJ/mol)**

substituent: molecule, product, bond dissociation enthalpy (kJ/mol)
acetyl: CCCNC(=O)c1cccc(C(C)=O)c1, CCCNC(=O)c1[c]ccc(C(C)=O)c1 + [H], 464.4
vinyl: C=Cc1cccc(C(=O)NCCC)c1, C=Cc1cc[c]c(C(=O)NCCC)c1 + [H], 464.3
phenyl: CCCNC(=O)c1cccc(-c2ccccc2)c1, CCCNC(=O)c1[c]ccc(-c2ccccc2)c1 + [H], 464.4
chloro: CCCNC(=O)c1cccc(Cl)c1, CCCNC(=O)c1[c]ccc(Cl)c1 + [H], 466.7
nitro: CCCNC(=O)c1cccc([N+](=O)[O-])c1, CCCNC(=O)c1[c]ccc([N+](=O)[O-])c1 + [H], 469.5
methoxycarbonyl: CCCNC(=O)c1cccc(C(=O)OC)c1, CCCNC(=O)c1[c]ccc(C(=O)OC)c1 + [H], 466.5
hydroxy: CCCNC(=O)c1cccc(O)c1, CCCNC(=O)c1[c]ccc(O)c1 + [H], 467.6
methylsulfonyl: CCCNC(=O)c1cccc(S(C)(=O)=O)c1, CCCNC(=O)c1[c]ccc(S(C)(=O)=O)c1 + [H], 469.0
ethynyl: C#Cc1cccc(C(=O)NCCC)c1, C#Cc1cc[c]c(C(=O)NCCC)c1 + [H], 465.8
mercapto: CCCNC(=O)c1cccc(S)c1, CCCNC(=O)c1[c]ccc(S)c1 + [H], 466.1
ethyl: CCCNC(=O)c1cccc(CC)c1, CCCNC(=O)c1[c]ccc(CC)c1 + [H], 464.0
aminomethyl: CCCNC(=O)c1cccc(CN)c1, CCCNC(=O)c1[c]ccc(CN)c1 + [H], 464.2